Computed effects of one substituent (gas phase, 298.15 K, ±0.5 kcal/mol)

Bond dissociation enthalpy

substituent,molecule,product,bond dissociation enthalpy (kcal/mol)
methyl,CC=C=Cc1ccc(C(F)(F)F)cc1,C[C]=C=Cc1ccc(C(F)(F)F)cc1 + [H],81.2
H,C=C=Cc1ccc(C(F)(F)F)cc1,[CH]=C=Cc1ccc(C(F)(F)F)cc1 + [H],84.4
chloromethyl,FC(F)(F)c1ccc(C=C=CCCl)cc1,FC(F)(F)c1ccc(C=C=[C]CCl)cc1 + [H],84.6
fluoromethyl,FCC=C=Cc1ccc(C(F)(F)F)cc1,FC[C]=C=Cc1ccc(C(F)(F)F)cc1 + [H],84.7
formyl,O=CC=C=Cc1ccc(C(F)(F)F)cc1,O=C[C]=C=Cc1ccc(C(F)(F)F)cc1 + [H],86.7
trifluoromethyl,FC(F)(F)C=C=Cc1ccc(C(F)(F)F)cc1,FC(F)(F)[C]=C=Cc1ccc(C(F)(F)F)cc1 + [H],89.0

substituent,molecule,product,bond dissociation enthalpy (kcal/mol)
carbamoyl,CS(=O)(=O)CC(=O)CC(N)=O,CS(=O)(=O)[CH]C(=O)CC(N)=O + [H],97.7
4-aminophenyl,CS(=O)(=O)CC(=O)Cc1ccc(N)cc1,CS(=O)(=O)[CH]C(=O)Cc1ccc(N)cc1 + [H],99.2
methylsulfonyloxy,CS(=O)(=O)CC(=O)COS(C)(=O)=O,CS(=O)(=O)[CH]C(=O)COS(C)(=O)=O + [H],99.8
methoxycarbonyl,COC(=O)CC(=O)CS(C)(=O)=O,COC(=O)CC(=O)[CH]S(C)(=O)=O + [H],99.9
carboxy,CS(=O)(=O)CC(=O)CC(=O)O,CS(=O)(=O)[CH]C(=O)CC(=O)O + [H],100.0
chloro,CS(=O)(=O)CC(=O)CCl,CS(=O)(=O)[CH]C(=O)CCl + [H],100.0
fluoro,CS(=O)(=O)CC(=O)CF,CS(=O)(=O)[CH]C(=O)CF + [H],100.1
hydroxy,CS(=O)(=O)CC(=O)CO,CS(=O)(=O)[CH]C(=O)CO + [H],100.1

Proton affinity

substituent,molecule,product,proton affinity (kcal/mol)
nitro,CN(C)c1cccnc1[N+](=O)[O-],CN(C)c1ccc[nH+]c1[N+](=O)[O-],220.3
fluoro,CN(C)c1cccnc1F,CN(C)c1ccc[nH+]c1F,221.7
methylsulfonyl,CN(C)c1cccnc1S(C)(=O)=O,CN(C)c1ccc[nH+]c1S(C)(=O)=O,224.0
methylthio,CSc1ncccc1N(C)C,CSc1[nH+]cccc1N(C)C,228.9
vinyl,C=Cc1ncccc1N(C)C,C=Cc1[nH+]cccc1N(C)C,232.2
cyclopropyl,CN(C)c1cccnc1C1CC1,CN(C)c1ccc[nH+]c1C1CC1,232.3
H,CN(C)c1cccnc1 (3-dimethylaminopyridine),CN(C)c1ccc[nH+]c1,233.2
aminomethyl,CN(C)c1cccnc1CN,CN(C)c1ccc[nH+]c1CN,239.0